## Enthalpies of homolysis, computed (isolated molecules, 298.15 K, some bonds left out, ±0.5 kcal/mol)

### CC(=O)CCCCOS(=O)(=O)O

| bond | radicals formed | enthalpy of homolysis (kcal/mol) |
| --- | --- | --- |
| O-H | CC(=O)CCCCOS([O])(=O)=O + [H] | 114.5 |
| C-H | CC(=O)CCC[CH]OS(=O)(=O)O + [H] | 99.8 |
| C-H | CC(=O)CC[CH]COS(=O)(=O)O + [H] | 99.7 |
| C-C | [CH2]CCC(C)=O + [CH2]OS(=O)(=O)O | 99.6 |
| C-H | CC(=O)C[CH]CCOS(=O)(=O)O + [H] | 98.7 |
| O-S | CC(=O)CCCCO[S](=O)=O + [OH] | 98.4 |
| C-O | [CH2]CCCC(C)=O + [O]S(=O)(=O)O | 98.2 |
| C-C | [CH2]CC(C)=O + [CH2]COS(=O)(=O)O | 97.8 |
| C-H | [CH2]C(=O)CCCCOS(=O)(=O)O + [H] | 97.1 |
| O-S | CC(=O)CCCC[O] + O=[S](=O)O | 91.8 |
| C-C | [CH2]C(C)=O + [CH2]CCOS(=O)(=O)O | 91.5 |
| C-C | C[C]=O + [CH2]CCCOS(=O)(=O)O | 91.2 |
| C-H | CC(=O)[CH]CCCOS(=O)(=O)O + [H] | 91.0 |
| C-C | [CH3] + O=[C]CCCCOS(=O)(=O)O | 89.8 |

### CC(=O)CCCCO[N+](=O)[O-]

| bond | radicals formed | enthalpy of homolysis (kcal/mol) |
| --- | --- | --- |
| C-H | CC(=O)CCC[CH]O[N+](=O)[O-] + [H] | 100.3 |
| C-H | CC(=O)C[CH]CCO[N+](=O)[O-] + [H] | 99.4 |
| C-H | CC(=O)CC[CH]CO[N+](=O)[O-] + [H] | 99.3 |
| C-H | [CH2]C(=O)CCCCO[N+](=O)[O-] + [H] | 97.0 |
| C-H | CC(=O)[CH]CCCO[N+](=O)[O-] + [H] | 92.3 |
| C-C | [CH2]CCC(C)=O + [CH2]O[N+](=O)[O-] | 92.1 |
| C-C | [CH2]CC(C)=O + [CH2]CO[N+](=O)[O-] | 91.9 |
| C-C | [CH3] + O=[C]CCCCO[N+](=O)[O-] | 86.2 |
| C-C | [CH2]C(C)=O + [CH2]CCO[N+](=O)[O-] | 86.0 |
| C-C | C[C]=O + [CH2]CCCO[N+](=O)[O-] | 85.3 |
| C-O | [CH2]CCCC(C)=O + [O][N+](=O)[O-] | 85.0 |
| N-O | CC(=O)CCCC[O] + O=[N+][O-] | 42.8 |

### CC(=O)CCCCP(C)(C)=O

| bond | radicals formed | enthalpy of homolysis (kcal/mol) |
| --- | --- | --- |
| C-H | CC(=O)C[CH]CCP(C)(C)=O + [H] | 98.4 |
| C-H | [CH2]C(=O)CCCCP(C)(C)=O + [H] | 97.5 |
| C-H | CC(=O)CCC[CH]P(C)(C)=O + [H] | 96.0 |
| C-H | CC(=O)CC[CH]CP(C)(C)=O + [H] | 95.6 |
| C-H | CC(=O)[CH]CCCP(C)(C)=O + [H] | 93.9 |
| C-C | [CH2]CCC(C)=O + [CH2]P(C)(C)=O | 92.0 |
| C-C | [CH2]CC(C)=O + [CH2]CP(C)(C)=O | 90.9 |
| C-P | [CH2]CCCC(C)=O + C[P](C)=O | 87.4 |
| C-C | [CH2]C(C)=O + [CH2]CCP(C)(C)=O | 86.7 |
| C-C | C[C]=O + [CH2]CCCP(C)(C)=O | 86.4 |
| C-C | [CH3] + CP(C)(=O)CCCC[C]=O | 86.4 |
| C-P | CC(=O)CCCC[P](C)=O + [CH3] | 86.4 |

### CC(=O)NCCCCC(=O)O

| bond | radicals formed | enthalpy of homolysis (kcal/mol) |
| --- | --- | --- |
| C-O | CC(=O)NCCCC[C]=O + [OH] | 109.4 |
| O-H | CC(=O)NCCCCC([O])=O + [H] | 109.1 |
| N-H | CC(=O)[N]CCCCC(=O)O + [H] | 107.4 |
| C-H | CC(=O)NCC[CH]CC(=O)O + [H] | 99.6 |
| C-H | CC(=O)NC[CH]CCC(=O)O + [H] | 99.4 |
| C-H | [CH2]C(=O)NCCCCC(=O)O + [H] | 97.3 |
| C-N | C[C]=O + [NH]CCCCC(=O)O | 96.9 |
| C-N | CC([NH])=O + [CH2]CCCC(=O)O | 96.7 |
| C-C | [CH2]CCCNC(C)=O + O=[C]O | 94.1 |
| C-H | CC(=O)NCCC[CH]C(=O)O + [H] | 93.8 |
| C-C | [CH2]CNC(C)=O + [CH2]CC(=O)O | 91.1 |
| C-H | CC(=O)N[CH]CCCC(=O)O + [H] | 91.0 |
| C-C | [CH3] + O=[C]NCCCCC(=O)O | 88.6 |
| C-C | [CH2]CCNC(C)=O + [CH2]C(=O)O | 87.0 |
| C-C | [CH2]NC(C)=O + [CH2]CCC(=O)O | 84.3 |

### CC(=O)NCCCCC(C)(C)C

| bond | radicals formed | enthalpy of homolysis (kcal/mol) |
| --- | --- | --- |
| N-H | CC(=O)[N]CCCCC(C)(C)C + [H] | 107.6 |
| C-H | [CH2]C(C)(C)CCCCNC(C)=O + [H] | 102.8 |
| C-H | CC(=O)NCCC[CH]C(C)(C)C + [H] | 99.5 |
| C-H | [CH2]C(=O)NCCCCC(C)(C)C + [H] | 99.3 |
| C-H | CC(=O)NC[CH]CCC(C)(C)C + [H] | 99.0 |
| C-H | CC(=O)NCC[CH]CC(C)(C)C + [H] | 98.2 |
| C-N | C[C]=O + CC(C)(C)CCCC[NH] | 97.2 |
| C-N | CC([NH])=O + [CH2]CCCC(C)(C)C | 96.6 |
| C-H | CC(=O)N[CH]CCCC(C)(C)C + [H] | 94.2 |
| C-C | [CH2]CNC(C)=O + [CH2]CC(C)(C)C | 89.9 |
| C-C | [CH2]CCNC(C)=O + [CH2]C(C)(C)C | 89.5 |
| C-C | [CH3] + CC(C)(C)CCCCN[C]=O | 88.4 |
| C-C | C[C](C)CCCCNC(C)=O + [CH3] | 86.9 |
| C-C | [CH2]CCCNC(C)=O + C[C](C)C | 86.5 |
| C-C | [CH2]NC(C)=O + [CH2]CCC(C)(C)C | 84.1 |

### CC(=O)NCCCCC(C)C

| bond | radicals formed | enthalpy of homolysis (kcal/mol) |
| --- | --- | --- |
| N-H | CC(=O)[N]CCCCC(C)C + [H] | 106.4 |
| C-H | [CH2]C(C)CCCCNC(C)=O + [H] | 101.7 |
| C-H | CC(=O)NCCC[CH]C(C)C + [H] | 98.9 |
| C-H | [CH2]C(=O)NCCCCC(C)C + [H] | 98.4 |
| C-H | CC(=O)NC[CH]CCC(C)C + [H] | 98.2 |
| C-H | CC(=O)NCC[CH]CC(C)C + [H] | 97.3 |
| C-N | C[C]=O + CC(C)CCCC[NH] | 96.0 |
| C-H | C[C](C)CCCCNC(C)=O + [H] | 95.8 |
| C-N | CC([NH])=O + [CH2]CCCC(C)C | 95.6 |
| C-H | CC(=O)N[CH]CCCC(C)C + [H] | 93.4 |
| C-C | [CH2]CNC(C)=O + [CH2]CC(C)C | 89.4 |
| C-C | [CH2]CCNC(C)=O + [CH2]C(C)C | 88.5 |
| C-C | C[CH]CCCCNC(C)=O + [CH3] | 87.7 |
| C-C | [CH3] + CC(C)CCCCN[C]=O | 87.4 |
| C-C | [CH2]CCCNC(C)=O + C[CH]C | 86.9 |
| C-C | [CH2]NC(C)=O + [CH2]CCC(C)C | 83.0 |

### CC(=O)NCCCCC=O

| bond | radicals formed | enthalpy of homolysis (kcal/mol) |
| --- | --- | --- |
| N-H | CC(=O)[N]CCCCC=O + [H] | 107.0 |
| C-H | CC(=O)NC[CH]CCC=O + [H] | 99.3 |
| C-H | CC(=O)NCC[CH]CC=O + [H] | 97.5 |
| C-N | C[C]=O + [NH]CCCCC=O | 97.3 |
| C-H | [CH2]C(=O)NCCCCC=O + [H] | 96.9 |
| C-N | CC([NH])=O + [CH2]CCCC=O | 96.5 |
| C-H | CC(=O)N[CH]CCCC=O + [H] | 91.2 |
| C-C | [CH2]CNC(C)=O + [CH2]CC=O | 90.3 |
| C-H | CC(=O)NCCCC[C]=O + [H] | 88.8 |
| C-C | [CH3] + O=[C]NCCCCC=O | 88.3 |
| C-H | CC(=O)NCCC[CH]C=O + [H] | 87.7 |
| C-C | [CH2]CCCNC(C)=O + [CH]=O | 84.3 |
| C-C | [CH2]NC(C)=O + [CH2]CCC=O | 83.8 |
| C-C | [CH2]CCNC(C)=O + [CH2]C=O | 83.2 |

### CC(=O)NCCCCCc1ccccc1

| bond | radicals formed | enthalpy of homolysis (kcal/mol) |
| --- | --- | --- |
| C-H | CC(=O)NCCCCCc1[c]cccc1 + [H] | 113.2 |
| C-H | CC(=O)NCCCCCc1c[c]ccc1 + [H] | 112.6 |
| C-H | CC(=O)NCCCCCc1cc[c]cc1 + [H] | 112.6 |
| N-H | CC(=O)[N]CCCCCc1ccccc1 + [H] | 107.2 |
| C-C | [CH2]CCCCNC(C)=O + [c]1ccccc1 | 103.4 |
| C-H | [CH2]C(=O)NCCCCCc1ccccc1 + [H] | 98.4 |
| C-H | CC(=O)NCCC[CH]Cc1ccccc1 + [H] | 97.8 |
| C-H | CC(=O)NC[CH]CCCc1ccccc1 + [H] | 97.4 |
| C-N | C[C]=O + [NH]CCCCCc1ccccc1 | 96.8 |
| C-N | CC([NH])=O + [CH2]CCCCc1ccccc1 | 96.5 |
| C-H | CC(=O)NCC[CH]CCc1ccccc1 + [H] | 95.7 |
| C-H | CC(=O)N[CH]CCCCc1ccccc1 + [H] | 94.2 |
| C-C | [CH2]CNC(C)=O + [CH2]CCc1ccccc1 | 90.6 |
| C-C | [CH2]CCNC(C)=O + [CH2]Cc1ccccc1 | 90.3 |
| C-H | CC(=O)NCCCC[CH]c1ccccc1 + [H] | 89.5 |
| C-C | [CH3] + O=[C]NCCCCCc1ccccc1 | 88.4 |
| C-C | [CH2]NC(C)=O + [CH2]CCCc1ccccc1 | 83.8 |
| C-C | [CH2]CCCNC(C)=O + [CH2]c1ccccc1 | 78.0 |